Enthalpies of isomers of C13H16O (calculated, gas phase, 298.15 K, from a machine-learned potential, ±0.2 kcal/mol)

isomer: relative enthalpy (kcal/mol)
- CCc1cccc(/C=C\CC(C)=O)c1: 0.8
- CCc1cccc(/C=C/CC(C)=O)c1: 0.0